# Electron affinities of radicals (computed, gas phase, 298.15 K, machine-learned potential, ±1.8 kJ/mol)

radical: anion, electron affinity (kJ/mol)
- [O]CC1COCO1: [O-]CC1COCO1, 212